Electron affinities of radicals (calculated, isolated molecules, 298.15 K, from a machine-learned potential, ±0.5 kcal/mol):

{"radical": "C#CN1CC(C[NH])CC1=O", "anion": "C#CN1CC(C[NH-])CC1=O", "electron_affinity_kcal_per_mol": 32.3}
{"radical": "C#CN1CC(CN)[CH]C1=O", "anion": "C#CN1CC(CN)[CH-]C1=O", "electron_affinity_kcal_per_mol": 46.5}
{"radical": "[CH2]S(=O)(=O)c1cccc(OC)c1N(C)C", "anion": "[CH2-]S(=O)(=O)c1cccc(OC)c1N(C)C", "electron_affinity_kcal_per_mol": 50.2}
{"radical": "C#CC1CC(Br)C[CH]C1=O", "anion": "C#CC1CC(Br)C[CH-]C1=O", "electron_affinity_kcal_per_mol": 50.9}
{"radical": "C#C[C]1CC(Br)CCC1=O", "anion": "C#C[C-]1CC(Br)CCC1=O", "electron_affinity_kcal_per_mol": 53.0}
{"radical": "[C]#CN1CC(CN)CC1=O", "anion": "[C-]#CN1CC(CN)CC1=O", "electron_affinity_kcal_per_mol": 64.1}
{"radical": "[C]#CC1CC(Br)CCC1=O", "anion": "[C-]#CC1CC(Br)CCC1=O", "electron_affinity_kcal_per_mol": 82.6}